Calculated heats of reaction (isolated molecules, 298.15 K, ±0.6 to 1.3 kcal/mol)

reaction: ΔH (kcal/mol) | Gibbs energy of reaction (kcal/mol)
- O=S(=O)(NCCl)c1cccc(F)c1 + Br (hydrogen bromide) -> O=S(=O)(NCBr)c1cccc(F)c1 + Cl (hydrogen chloride): -2.1 | -1.8
- NCNS(=O)(=O)c1cccc(F)c1 + Br (hydrogen bromide) -> O=S(=O)(NCBr)c1cccc(F)c1 + N (ammonia): -2.5 | -2.7
- C=O (formaldehyde) + Cc1ccc2nc(C(=O)O)[nH]c2c1 -> O=Cc1ccc2nc(C(=O)O)[nH]c2c1 + C (methane): -12.2 | -10.3
- Cc1nc2ccc(C=O)cc2[nH]1 + O=CO (formic acid) -> O=Cc1ccc2nc(C(=O)O)[nH]c2c1 + C (methane): -6.2 | -3.3
- C=CCC1=CC1(Cl)C=O + Cl (hydrogen chloride) -> C=CCC1=CC1C=O + ClCl (chlorine): 31.7 | 30.7
- O=CC1C=C1CC1CC=CCC1 -> C=CCC1=CC1C=O + C=CC=C (1,3-butadiene): 41.0 | 25.8
- NCCC(=O)c1cccc(C2CC=CCC2)c1 -> C=Cc1cccc(C(=O)CCN)c1 + C=CC=C (1,3-butadiene): 37.7 | 22.6
- CC(O)c1cccc(C(=O)CCN)c1 -> C=Cc1cccc(C(=O)CCN)c1 + O (water): 10.0 | -1.4
- CC(C)C=CCOCC(Br)CBr -> C=CCOCC=CC(C)C + BrBr (bromine): 29.8 | 17.6
- C=CC (propene) + COCC=CC(C)C -> C=CCOCC=CC(C)C + C (methane): -4.2 | -1.8
- CC (ethane) + CS(=O)(=O)c1cc(NC=O)n[nH]1 -> CC(=O)Nc1cc(S(C)(=O)=O)[nH]n1 + C (methane): -9.1 | -9.0
- CC(=O)Nc1n[nH]c(S(C)(=O)=O)c1Cl + Cl (hydrogen chloride) -> CC(=O)Nc1cc(S(C)(=O)=O)[nH]n1 + ClCl (chlorine): 21.6 | 20.5
- O=C(O)c1ccc(Cc2ccccc2Cl)[nH]1 + Cl (hydrogen chloride) -> O=C(O)c1ccc(Cc2ccccc2)[nH]1 + ClCl (chlorine): 30.0 | 29.0
- O=C(O)c1[nH]c(Cc2ccccc2)cc1[N+](=O)[O-] + O (water) -> O=C(O)c1ccc(Cc2ccccc2)[nH]1 + O[N+](=O)[O-] (nitric acid): 29.0 | 26.6
- CCCCSC + CCc1ccccc1 (ethylbenzene) -> CSCCC(C)Cc1ccccc1 + C (methane): -5.8 | -1.8
- CSCCC(C)Cc1ccccc1Cl + Cl (hydrogen chloride) -> CSCCC(C)Cc1ccccc1 + ClCl (chlorine): 28.8 | 28.5
- COc1ccc(C)cc1 + CP (methylphosphine) -> COc1ccc(CP)cc1 + C (methane): -2.7 | -0.2
- COc1ccc(CP)cc1Cl + Cl (hydrogen chloride) -> COc1ccc(CP)cc1 + ClCl (chlorine): 27.8 | 27.2
- COC1CCN(C(=O)O)C1 + O (water) -> COC1CCN(C=O)C1 + OO (hydrogen peroxide): 83.6 | 82.2
- COC1CCN(C=O)C1Cl + Cl (hydrogen chloride) -> COC1CCN(C=O)C1 + ClCl (chlorine): 31.7 | 31.1
- CC1CCCCC1 (methylcyclohexane) + NC(CCO)Oc1cnc2c(F)cccc2c1 -> NC(CC(O)C1CCCCC1)Oc1cnc2c(F)cccc2c1 + C (methane): -8.9 | -4.7
- NC(CC(O)C1CCCCC1)Oc1cnc2c(F)cc([N+](=O)[O-])cc2c1 + O (water) -> NC(CC(O)C1CCCCC1)Oc1cnc2c(F)cccc2c1 + O[N+](=O)[O-] (nitric acid): 29.8 | 28.3